Isomers of C12H14FNO4, computed (gas phase, 298.15 K, ±0.8 kcal/mol):

isomer: enthalpy above the lowest of these (kcal/mol)
C[C@@H](CCF)OC(=O)Cc1ccc([N+](=O)[O-])cc1: 47.0
COC(=O)c1cc(F)c2c(n1)CO[C@@H](CCO)C2: 0.0